Distorted molecules: calculated positions (Å) and forces (eV/Å, ±0.009); atoms in the order of the SMILES, hydrogens last

**C[Si](C)(C)CC(=O)OC(F)(F)F**

Energy above the relaxed shape: 2.588 eV

atom x y z Fx Fy Fz
C1 1.275 -0.532 1.139 -0.027 0.044 0.008
Si2 -0.049 -1.157 -0.013 0.325 -0.180 -0.112
C3 -0.960 -2.601 0.733 -0.050 0.071 0.023
C4 0.669 -1.589 -1.673 -0.014 0.006 -0.001
C5 -1.331 0.231 -0.279 0.187 0.588 -0.787
C6 -0.651 1.494 -0.635 2.583 2.781 -5.994
O7 -0.144 1.946 -2.030 -3.065 -2.807 8.629
O8 -0.445 2.255 0.521 -0.169 -0.891 -1.694
C9 0.299 3.394 0.416 0.539 0.674 -0.393
F10 1.531 3.146 -0.010 -0.206 -0.036 0.120
F11 -0.254 4.288 -0.386 -0.004 -0.163 0.158
F12 0.377 3.911 1.631 -0.091 -0.133 -0.002
H13 1.988 -1.327 1.364 -0.020 -0.003 -0.006
H14 0.854 -0.181 2.081 0.004 -0.005 0.024
H15 1.831 0.294 0.693 -0.012 -0.012 -0.010
H16 -1.769 -2.938 0.085 -0.012 -0.012 -0.007
H17 -0.282 -3.443 0.884 0.012 0.018 -0.016
H18 -1.387 -2.341 1.702 -0.011 -0.013 0.010
H19 1.467 -2.326 -1.573 -0.015 0.000 0.023
H20 -0.091 -2.007 -2.334 -0.003 0.000 -0.003
H21 1.083 -0.705 -2.159 -0.025 0.018 0.019
H22 -1.973 -0.062 -1.109 0.034 -0.077 -0.020
H23 -1.922 0.354 0.627 0.040 0.131 0.034

**N[C@@H](O)C(=O)NCO**

Energy above the relaxed shape: 0.294 eV

atom x y z Fx Fy Fz
N1 0.131 0.117 -2.141 -1.640 0.059 -0.458
C2 -0.519 -0.824 -1.277 0.364 -0.520 0.137
O3 -0.086 -2.173 -1.449 -0.523 1.255 -1.368
C4 -0.236 -0.459 0.178 -0.504 2.844 -1.457
O5 -0.049 -1.274 1.019 0.458 -2.349 1.921
N6 -0.251 0.874 0.455 0.093 -1.000 1.600
C7 0.034 1.313 1.805 -1.134 0.231 1.584
O8 1.330 1.011 2.266 -0.130 0.952 -0.411
H9 -0.190 -0.025 -3.094 0.027 0.085 0.167
H10 1.093 -0.066 -2.143 1.632 -0.218 0.048
H11 -1.597 -0.732 -1.427 -0.034 -0.125 -0.097
H12 0.008 -2.481 -0.566 0.235 -0.780 1.354
H13 -0.205 1.494 -0.289 0.133 1.162 -1.492
H14 -0.727 0.811 2.503 0.948 0.689 -1.033
H15 -0.079 2.432 1.925 0.049 -1.370 -0.547
H16 1.386 0.070 2.330 0.024 -0.915 0.055

**OC/C=C\C=N/CCl**

Energy above the relaxed shape: 0.233 eV

atom x y z Fx Fy Fz
O1 1.572 2.105 -2.095 -0.548 -0.168 -0.623
C2 0.311 1.492 -1.744 -0.134 2.528 -0.843
C3 0.489 0.119 -1.346 0.460 -2.200 -0.614
C4 0.079 -0.474 -0.219 -0.376 -0.065 1.026
C5 -0.625 0.245 0.893 0.757 -1.347 -0.592
N6 -1.020 -0.292 1.986 -0.398 1.341 -0.247
C7 -0.933 -1.691 2.176 -1.454 -1.047 -0.104
Cl8 0.682 -2.183 2.590 1.061 -0.373 0.376
H9 2.185 2.051 -1.370 0.066 -0.159 0.471
H10 -0.290 1.565 -2.694 0.502 -0.090 1.014
H11 -0.162 2.136 -0.976 -0.012 -0.510 -0.430
H12 0.994 -0.514 -2.116 -0.322 0.568 0.769
H13 0.309 -1.537 -0.044 -0.147 0.666 -0.236
H14 -0.769 1.303 0.775 -0.081 0.326 0.126
H15 -1.233 -2.292 1.290 0.105 0.441 0.449
H16 -1.596 -1.963 3.022 0.522 0.088 -0.541

**CC[C@@H](C=O)CCCl**

Energy above the relaxed shape: 1.210 eV

atom x y z Fx Fy Fz
C1 -0.991 1.771 -1.074 -1.002 -1.457 0.737
C2 0.006 0.731 -1.423 2.604 -1.117 -0.516
C3 0.564 -0.150 -0.272 1.701 -0.366 0.552
C4 1.343 0.658 0.783 3.516 1.493 -8.721
O5 1.091 0.983 1.844 -1.660 0.737 5.742
C6 -0.491 -0.804 0.456 -4.229 -2.499 2.042
C7 -0.127 -1.943 1.474 2.341 0.771 -1.115
Cl8 0.701 -3.300 0.510 -0.427 0.469 0.519
H9 -1.909 1.236 -0.704 0.674 0.968 -0.246
H10 -1.213 2.326 -1.956 -0.364 0.606 -0.402
H11 -0.561 2.382 -0.308 -0.194 0.687 0.487
H12 0.907 1.159 -1.897 -0.310 0.269 0.149
H13 -0.340 0.040 -2.187 -0.358 -0.140 0.035
H14 1.293 -0.948 -0.660 -0.914 1.272 0.215
H15 2.257 1.255 0.161 -1.244 -1.317 1.390
H16 -1.150 -0.105 1.053 0.919 -0.346 -0.569
H17 -1.217 -1.274 -0.246 0.405 0.177 0.269
H18 -0.935 -2.417 1.990 -0.572 0.037 0.028
H19 0.666 -1.622 2.197 -0.882 -0.244 -0.593